**Conformers, calculated (gas phase, atoms numbered as in the SMILES, hydrogens last, from a machine-learned potential, ±0.004 eV)**

**O=c1cc(OC(F)(F)F)oc2ccccc12**

| conformer | shape | energy above the lowest (eV) |
| --- | --- | --- |
| 1 | C3-C4-O5-C6 0°; C4-O5-C6-F7 61° | 0.000 |
| 2 | C3-C4-O5-C6 180°; C4-O5-C6-F7 61° | 0.031 |

**C=C(CC(C)(C)N(CC)c1nc(CC)c(Cl)s1)P(C)C**

| conformer | shape | energy above the lowest (eV) |
| --- | --- | --- |
| 1 | C1-C2-C3-C4 -114°; C2-C3-C4-C5 50°; C3-C4-N7-C8 130°; C4-N7-C8-C9 87°; C4-N7-C10-N11 2° | 0.000 |
| 2 | C1-C2-C3-C4 -86°; C2-C3-C4-C5 -178°; C3-C4-N7-C8 121°; C4-N7-C8-C9 -93°; C4-N7-C10-N11 -2° | 0.013 |
| 3 | C1-C2-C3-C4 96°; C2-C3-C4-C5 71°; C3-C4-N7-C8 120°; C4-N7-C8-C9 -91°; C4-N7-C10-N11 -2° | 0.026 |
| 4 | C1-C2-C3-C4 105°; C2-C3-C4-C5 -59°; C3-C4-N7-C8 132°; C4-N7-C8-C9 83°; C4-N7-C10-N11 6° | 0.080 |
| 5 | C1-C2-C3-C4 72°; C2-C3-C4-C5 52°; C3-C4-N7-C8 -74°; C4-N7-C8-C9 162°; C4-N7-C10-N11 88° | 0.188 |

**CSC[C@@H](Cl)SC**

| conformer | shape | energy above the lowest (eV) |
| --- | --- | --- |
| 1 | C1-S2-C3-C4 92°; S2-C3-C4-Cl5 164°; C3-C4-S6-C7 173° | 0.000 |
| 2 | C1-S2-C3-C4 92°; S2-C3-C4-Cl5 168°; C3-C4-S6-C7 -62° | 0.010 |
| 3 | C1-S2-C3-C4 -96°; S2-C3-C4-Cl5 67°; C3-C4-S6-C7 174° | 0.017 |
| 4 | C1-S2-C3-C4 -60°; S2-C3-C4-Cl5 -177°; C3-C4-S6-C7 -49° | 0.030 |
| 5 | C1-S2-C3-C4 72°; S2-C3-C4-Cl5 65°; C3-C4-S6-C7 175° | 0.030 |

**CC(=O)OC/C=C/C#N**

| conformer | shape | energy above the lowest (eV) |
| --- | --- | --- |
| 1 | C1-C2-O4-C5 180°; C2-O4-C5-C6 180°; O4-C5-C6-C7 0° | 0.000 |
| 2 | C1-C2-O4-C5 177°; C2-O4-C5-C6 -83°; O4-C5-C6-C7 114° | 0.024 |
| 3 | C1-C2-O4-C5 179°; C2-O4-C5-C6 -79°; O4-C5-C6-C7 -119° | 0.029 |
| 4 | C1-C2-O4-C5 180°; C2-O4-C5-C6 177°; O4-C5-C6-C7 127° | 0.039 |
| 5 | C1-C2-O4-C5 0°; C2-O4-C5-C6 180°; O4-C5-C6-C7 0° | 0.324 |

**CSc1c(/C=N/O)c(C(F)(F)F)cc2cc(P(C)C)c(F)nc12**

| conformer | shape | energy above the lowest (eV) |
| --- | --- | --- |
| 1 | C1-S2-C3-C4 130°; C3-C4-C5-N6 122°; C5-N6-O7-H28 179°; C4-C8-C9-F10 78°; C15-C16-P17-C18 116° | 0.000 |
| 2 | C1-S2-C3-C4 114°; C3-C4-C5-N6 -114°; C5-N6-O7-H28 180°; C4-C8-C9-F10 163°; C15-C16-P17-C18 116° | 0.032 |
| 3 | C1-S2-C3-C4 116°; C3-C4-C5-N6 -117°; C5-N6-O7-H28 179°; C4-C8-C9-F10 163°; C15-C16-P17-C18 -129° | 0.051 |

**CSc1c(/C=N\O)c(C(F)(F)F)cc2cc(P(C)C)c(F)nc12**

| conformer | shape | energy above the lowest (eV) |
| --- | --- | --- |
| 1 | C1-S2-C3-C4 117°; C3-C4-C5-N6 -83°; C5-N6-O7-H28 -177°; C4-C8-C9-F10 175°; C15-C16-P17-C18 116° | 0.000 |
| 2 | C1-S2-C3-C4 128°; C3-C4-C5-N6 90°; C5-N6-O7-H28 180°; C4-C8-C9-F10 67°; C15-C16-P17-C18 116° | 0.001 |
| 3 | C1-S2-C3-C4 117°; C3-C4-C5-N6 -83°; C5-N6-O7-H28 -177°; C4-C8-C9-F10 175°; C15-C16-P17-C18 -16° | 0.003 |
| 4 | C1-S2-C3-C4 -117°; C3-C4-C5-N6 83°; C5-N6-O7-H28 177°; C4-C8-C9-F10 -176°; C15-C16-P17-C18 129° | 0.017 |
| 5 | C1-S2-C3-C4 129°; C3-C4-C5-N6 91°; C5-N6-O7-H28 179°; C4-C8-C9-F10 -173°; C15-C16-P17-C18 129° | 0.019 |